## Dissociation curves (computed, gas phase, molecules kept rigid in the shapes that they have in contact, zero with the same shapes far apart, from a machine-learned potential, ±0.1 kcal/mol)

### O=CO and CBr, H···Br

| distance (Å) | interaction energy (kcal/mol) |
| --- | --- |
| 2.06 | -2.0 |
| 2.26 | -5.5 |
| 2.46 | -6.2 |
| 2.66 | -5.8 |
| 2.86 | -5.0 |
| 3.16 | -3.8 |
| 3.46 | -2.8 |
| 3.96 | -1.7 |
| 4.46 | -1.1 |
| 5.46 | -0.5 |
| 6.46 | -0.2 |
| 8.46 | -0.1 |

### OB(O)CBr and F, O···H

| distance (Å) | interaction energy (kcal/mol) |
| --- | --- |
| 1.32 | -0.8 |
| 1.52 | -8.3 |
| 1.72 | -9.9 |
| 1.92 | -9.1 |
| 2.12 | -7.6 |
| 2.42 | -5.2 |
| 2.72 | -3.4 |
| 3.22 | -1.6 |
| 3.72 | -0.7 |
| 4.72 | -0.1 |
| 5.72 | 0.0 |
| 7.72 | 0.0 |

### [C-]#N and [H][H], N···H

| distance (Å) | interaction energy (kcal/mol) |
| --- | --- |
| 2.05 | -1.2 |
| 2.25 | -2.1 |
| 2.45 | -2.3 |
| 2.65 | -2.2 |
| 2.85 | -2.0 |
| 3.15 | -1.5 |
| 3.45 | -1.2 |
| 3.95 | -0.7 |
| 4.45 | -0.5 |
| 5.45 | -0.2 |
| 6.45 | -0.1 |
| 8.45 | 0.0 |

### CN(C)C1C=C1 and CS, N···S

| distance (Å) | interaction energy (kcal/mol) |
| --- | --- |
| 3.08 | -3.0 |
| 3.28 | -5.1 |
| 3.48 | -5.6 |
| 3.68 | -5.3 |
| 3.88 | -4.7 |
| 4.18 | -3.6 |
| 4.48 | -2.7 |
| 4.98 | -1.7 |
| 5.48 | -1.0 |
| 6.48 | -0.4 |
| 7.48 | -0.2 |
| 9.48 | -0.1 |